Tautomers (computed, isolated molecules, 298.15 K, machine-learned potential, ±0.04 eV):

tautomer A: tautomer B; ΔH (A to B) (eV); ΔG (A to B) (eV); B at equilibrium (%)
- CC(C)(C)c1ccnn1C(CN=O)Nc1ccccc1F: CC(C)(C)c1ccnn1C(C=NO)Nc1ccccc1F; -0.646; -0.619; >99